Vibrations (calculated, gas phase, harmonic)

**Fc1ccc(C[SiH2]c2ccccc2)cc1, C13H13FSi**

Harmonic vibrations (cm^-1): 18, 21, 50, 74, 84, 159, 197, 238, 312, 363, 387, 398, 419, 425, 444, 463, 517, 571, 627, 644, 663, 697, 707, 713, 726, 754, 772, 805, 828, 850, 861, 871, 890, 938, 951, 954, 973, 994, 1011, 1014, 1034, 1049, 1091, 1096, 1133, 1143, 1174, 1175, 1186, 1209, 1239, 1263, 1299, 1316, 1334, 1358, 1447, 1454, 1464, 1522, 1549, 1615, 1638, 1640, 1658, 2231, 2238, 3039, 3092, 3161, 3163, 3176, 3180, 3182, 3194, 3204, 3214, 3215
Zero-point energy: 573 kJ/mol
Entropy at 298.15 K (vibrations below 60 cm^-1 counted as 60): 488.2 J/(mol K)
Rotational constants (GHz): 0.844, 0.360, 0.281

**Cc1cnc(Br)nc1[N+](=O)[O-], C5H4BrN3O2**

Harmonic vibrations (cm^-1): 41, 90, 138, 147, 159, 243, 296, 308, 365, 388, 423, 476, 619, 675, 701, 756, 803, 822, 905, 962, 1028, 1071, 1143, 1207, 1215, 1286, 1360, 1402, 1429, 1438, 1489, 1496, 1576, 1610, 1642, 3057, 3134, 3142, 3178
Zero-point energy: 253 kJ/mol
Entropy at 298.15 K (vibrations below 60 cm^-1 counted as 60): 420.1 J/(mol K)
Rotational constants (GHz): 1.656, 0.450, 0.366

**CCOCC(C)(C)[C@@H]1CCCCS1, C11H22OS**

Harmonic vibrations (cm^-1): 38, 50, 68, 90, 116, 152, 193, 209, 223, 242, 252, 264, 270, 290, 315, 347, 370, 383, 420, 482, 486, 526, 546, 702, 706, 799, 824, 837, 858, 898, 910, 923, 951, 957, 973, 992, 1015, 1039, 1058, 1070, 1087, 1110, 1139, 1155, 1171, 1176, 1191, 1203, 1239, 1259, 1279, 1284, 1298, 1305, 1311, 1330, 1353, 1380, 1384, 1392, 1398, 1404, 1411, 1423, 1452, 1470, 1476, 1485, 1492, 1493, 1493, 1498, 1508, 1508, 1516, 1523, 1539, 2970, 2982, 3006, 3013, 3016, 3027, 3029, 3033, 3033, 3036, 3041, 3049, 3070, 3078, 3085, 3103, 3104, 3110, 3123, 3130, 3130, 3134
Zero-point energy: 833 kJ/mol
Entropy at 298.15 K (vibrations below 60 cm^-1 counted as 60): 511.9 J/(mol K)
Rotational constants (GHz): 0.972, 0.448, 0.362

**CN(C)[C@@H](CN)CC(N)=O, C6H15N3O**

Harmonic vibrations (cm^-1): 54, 78, 95, 159, 167, 226, 229, 253, 299, 340, 371, 415, 440, 451, 494, 540, 585, 610, 657, 741, 804, 874, 906, 932, 966, 1018, 1044, 1066, 1092, 1116, 1136, 1154, 1164, 1194, 1226, 1260, 1286, 1293, 1316, 1373, 1389, 1401, 1432, 1443, 1476, 1492, 1500, 1504, 1514, 1524, 1550, 1638, 1644, 1764, 2938, 2948, 2954, 3041, 3075, 3081, 3094, 3098, 3137, 3140, 3150, 3490, 3514, 3583, 3678
Zero-point energy: 590 kJ/mol
Entropy at 298.15 K (vibrations below 60 cm^-1 counted as 60): 434.6 J/(mol K)
Rotational constants (GHz): 2.033, 0.881, 0.717

**OCC[C@@H]1CC[C@@H]1Oc1ccccc1, C12H16O2**

Harmonic vibrations (cm^-1): 31, 48, 64, 116, 141, 153, 183, 220, 266, 290, 329, 356, 401, 421, 498, 518, 587, 612, 632, 667, 704, 766, 775, 789, 833, 845, 864, 900, 918, 940, 977, 978, 992, 996, 996, 1015, 1046, 1072, 1100, 1106, 1119, 1140, 1157, 1171, 1193, 1199, 1216, 1251, 1260, 1269, 1276, 1295, 1314, 1331, 1353, 1359, 1382, 1388, 1412, 1423, 1481, 1487, 1491, 1508, 1517, 1532, 1635, 1651, 3018, 3028, 3036, 3064, 3071, 3081, 3092, 3095, 3124, 3144, 3183, 3189, 3204, 3211, 3221, 3833
Zero-point energy: 679 kJ/mol
Entropy at 298.15 K (vibrations below 60 cm^-1 counted as 60): 474.8 J/(mol K)
Rotational constants (GHz): 1.047, 0.441, 0.357

**OCC[C@@H]1CC[C@H]1Oc1ccccc1, C12H16O2**

Harmonic vibrations (cm^-1): 32, 49, 77, 114, 127, 163, 180, 232, 256, 338, 354, 390, 420, 488, 502, 517, 558, 591, 617, 635, 702, 765, 792, 802, 831, 852, 856, 900, 926, 943, 955, 978, 997, 999, 1016, 1046, 1056, 1090, 1101, 1103, 1123, 1147, 1160, 1171, 1192, 1203, 1236, 1246, 1254, 1264, 1276, 1288, 1306, 1330, 1354, 1359, 1387, 1407, 1419, 1433, 1485, 1487, 1492, 1510, 1514, 1532, 1638, 1652, 3009, 3022, 3025, 3062, 3069, 3073, 3082, 3101, 3130, 3141, 3184, 3191, 3202, 3211, 3222, 3791
Zero-point energy: 680 kJ/mol
Entropy at 298.15 K (vibrations below 60 cm^-1 counted as 60): 470.7 J/(mol K)
Rotational constants (GHz): 1.224, 0.416, 0.338